Isomers, computed (isolated molecules, 298.15 K)

C6H13NS (±0.8 kJ/mol):

| isomer | ΔH relative to the lowest isomer listed (kJ/mol) |
| --- | --- |
| N[C@H]1CCC[C@@H](S)C1 | 0 |
| N[C@H]1CCC[C@H](S)C1 | 2 |

C7H10F3NOS (±1 kJ/mol):

| isomer | ΔH relative to the lowest isomer listed (kJ/mol) |
| --- | --- |
| FC(F)(F)O[C@]12CC[C@H]1NCSC2 | 0 |
| FC(F)(F)O[C@]12CC[C@@H]1NCSC2 | 28 |

C11H17ClN4O2S (±3 kJ/mol):

| isomer | ΔH relative to the lowest isomer listed (kJ/mol) |
| --- | --- |
| CN(c1nnon1)[C@H]1C[C@H](Cl)[C@@H]1O[C@H]1CCCSC1 | 0 |
| ONc1ccnnc1CC[C@H](Cl)[C@H]1CSC[C@@H]1NO | 7 |

C12H14BrF3N4O2S (±1.4 kJ/mol):

| isomer | ΔH relative to the lowest isomer listed (kJ/mol) |
| --- | --- |
| N[C@H]1c2nc[nH]c2[C@]1(Br)/N=C/[C@@H]1OCSC[C@@H]1OCC(F)(F)F | 0 |
| N[C@H]1c2nc[nH]c2[C@@]1(Br)/N=C/[C@H]1OCSC[C@H]1OCC(F)(F)F | 2 |
| N[C@H]1c2nc[nH]c2[C@@]1(Br)/N=C/[C@@H]1OCSC[C@@H]1OCC(F)(F)F | 3 |
| N[C@H]1c2nc[nH]c2[C@]1(Br)/N=C\[C@@H]1OCSC[C@@H]1OCC(F)(F)F | 33 |

C8H11NO4 (±1 kJ/mol):

| isomer | ΔH relative to the lowest isomer listed (kJ/mol) |
| --- | --- |
| CC(=O)C/C=N\C(=O)COC(C)=O | 0 |
| CC(=O)C/C=N/C(=O)COC(C)=O | 8 |

C10H17N (±0.9 kJ/mol):

| isomer | ΔH relative to the lowest isomer listed (kJ/mol) |
| --- | --- |
| C=C(C)/C(CC1CCC1)=N/C | 0 |
| C=C(C)/C(CC1CCC1)=N\C | 6 |

C4H8BBrO3 (±1.7 kJ/mol):

| isomer | ΔH relative to the lowest isomer listed (kJ/mol) |
| --- | --- |
| O=CCC[C@H](Br)B(O)O | 0 |
| O=C[C@H](Br)CCB(O)O | 10 |

C7H9F3O (±0.9 kJ/mol):

| isomer | ΔH relative to the lowest isomer listed (kJ/mol) |
| --- | --- |
| C=CO[C@H](/C=C/CF)C(F)F | 0 |
| C=CO[C@H](/C=C\CF)C(F)F | 3 |